Computed reaction enthalpies from bond strengths (isolated molecules, 298.15 K, bond dissociation enthalpies in kcal/mol, ±0.6 kcal/mol):

CC(C)C1CCCC([N+](=O)[O-])C1 + O -> CC(O)C1CCCC([N+](=O)[O-])C1 + C: ΔH 5.9 kcal/mol
  broken: C-C in CC(C)C1CCCC([N+](=O)[O-])C1 87.2, O-H in O 118.6
  formed: C-O in CC(O)C1CCCC([N+](=O)[O-])C1 95.2, C-H in C 104.7

CC1CCCC(C(C)(C)C)C1 + CCl -> C + CC1CC(C(C)(C)C)CCC1Cl: ΔH -8.4 kcal/mol
  broken: H-C in CC1CCCC(C(C)(C)C)C1 99.3, C-Cl in CCl 83.6
  formed: H-C in C 104.7, C-Cl in CC1CC(C(C)(C)C)CCC1Cl 86.6